## Reaction enthalpies from bond strengths (computed, isolated molecules, 298.15 K, bond dissociation enthalpies in kcal/mol, from a machine-learned potential, ±0.6 kcal/mol)

O=CN1CCC(CO)CC1=O + hydrogen bromide (Br) -> O=CBr + O=C1CC(CO)CCN1; broken C-N in O=CN1CCC(CO)CC1=O 99.4, Br-H in hydrogen bromide (Br) 87.2; formed C-Br in O=CBr 67.7, N-H in O=C1CC(CO)CCN1 107.8; ΔH 186.6 - 175.5 = 11.1 kcal/mol

CSc1ccncc1Cc1ccccc1 + hydrogen chloride (Cl) -> Clc1ccncc1Cc1ccccc1 + methanethiol (CS); broken C-S in CSc1ccncc1Cc1ccccc1 87.9, Cl-H in hydrogen chloride (Cl) 103.0; formed C-Cl in Clc1ccncc1Cc1ccccc1 96.9, S-H in methanethiol (CS) 86.1; ΔH 190.9 - 183.0 = 7.9 kcal/mol